# Bonds broken and formed (calculated, gas phase, 298.15 K, bond dissociation enthalpies in kJ/mol, machine-learned potential, ±2 kJ/mol)

Cc1nnnn1P(C)C + ClCl (chlorine) -> CP(C)n1nnnc1Cl + CCl (chloromethane): ΔH -44 kJ/mol
  broken: C-C in Cc1nnnn1P(C)C 482, Cl-Cl in ClCl (chlorine) 242
  formed: C-Cl in CP(C)n1nnnc1Cl 418, C-Cl in CCl (chloromethane) 350

CC(=O)Nc1cc(S)n[nH]1 + O (water) -> CC(=O)O (acetic acid) + Nc1cc(S)n[nH]1: ΔH 22 kJ/mol
  broken: C-N in CC(=O)Nc1cc(S)n[nH]1 336, O-H in O (water) 496
  formed: C-O in CC(=O)O (acetic acid) 457, N-H in Nc1cc(S)n[nH]1 353